Computed bonds broken and formed (gas phase, 298.15 K, bond dissociation enthalpies in kJ/mol, ±2 kJ/mol):

O=C(O)N1CCC(Cl)CC1=O + hydrogen ([H][H]) → formic acid (O=CO) + O=C1CC(Cl)CCN1
Broken: C-N in O=C(O)N1CCC(Cl)CC1=O 438, H-H in hydrogen ([H][H]) 435
Formed: C-H in formic acid (O=CO) 412, N-H in O=C1CC(Cl)CCN1 453
ΔH = 873 - 865 = 8 kJ/mol